A relaxed molecule: calculated positions (Å); atoms in no particular order

atom x y z
C1 4.743 -3.045 -0.807
C2 -1.447 -0.651 0.175
H3 2.441 -4.109 0.008
N4 5.751 -3.601 -0.935
H5 -0.065 1.859 0.256
C6 2.364 -3.054 -0.211
H7 -3.415 0.887 1.622
H8 -3.195 3.330 1.981
C9 1.063 -1.019 -0.344
H10 -2.027 3.414 0.650
C11 -0.549 1.150 -0.418
H12 -2.725 0.846 -0.800
H13 -4.204 3.822 -0.051
C14 -2.001 0.746 0.009
C15 2.201 -0.335 -0.781
H16 2.131 0.721 -1.001
H17 -1.907 -1.582 0.478
H18 0.289 -2.926 0.277
C19 1.163 -2.387 -0.062
C20 -0.196 -0.307 -0.190
C21 3.496 -2.357 -0.650
H22 -0.449 1.503 -1.445
O23 -3.964 2.907 0.099
C24 -2.531 1.417 1.264
H25 -1.773 1.361 2.050
H26 4.288 -0.464 -1.276
C27 -2.894 2.868 1.037
C28 3.411 -0.994 -0.937

Bonds of each atom but hydrogen, with their lengths:
C1: N4 1.158, C21 1.433
C2: C14 1.512, H17 1.082, C20 1.348
N4: C1 1.158
C6: H3 1.080, C19 1.382, C21 1.400
C9: C15 1.398, C19 1.400, C20 1.455
C11: H5 1.091, C14 1.566, C20 1.516, H22 1.091
C14: C2 1.512, C11 1.566, H12 1.090, C24 1.519
C15: C9 1.398, H16 1.081, C28 1.387
C19: C6 1.382, C9 1.400, H18 1.081
C20: C2 1.348, C9 1.455, C11 1.516
C21: C1 1.433, C6 1.400, C28 1.395
O23: H13 0.958, C27 1.423
C24: H7 1.091, C14 1.519, H25 1.093, C27 1.513
C27: H8 1.093, H10 1.095, O23 1.423, C24 1.513
C28: C15 1.387, C21 1.395, H26 1.079

Double bond: C2=C20
Triple bond: C1#N4
Aromatic bonds: C6:C19, C6:C21, C9:C15, C9:C19, C15:C28, C21:C28

SMILES: N#Cc1ccc(C2=C[C@@H](CCO)C2)cc1

Atoms in the order of the SMILES: N4, C1, C21, C28, C15, C9, C20, C2, C14, C24, C27, O23, C11, C19, C6